**Reaction enthalpies from bond strengths, computed (gas phase, 298.15 K, bond dissociation enthalpies in kJ/mol, ±2 kJ/mol)**

N=C(O)CCCO + CCl -> COC(=N)CCCO + Cl: ΔH 12.2 kJ/mol
  broken: O-H in N=C(O)CCCO 418.6, C-Cl in CCl 349.7
  formed: O-C in COC(=N)CCCO 325.0, H-Cl in Cl 431.1

C#Cc1cccc2cc(S)[nH]c12 + C -> C#Cc1cccc2cc(SC)[nH]c12 + [H][H]: ΔH 57.3 kJ/mol
  broken: S-H in C#Cc1cccc2cc(S)[nH]c12 303.8, C-H in C 438.0
  formed: S-C in C#Cc1cccc2cc(SC)[nH]c12 249.1, H-H in [H][H] 435.4

O=C(CO)Cc1cccs1 + S -> O=C(S)Cc1cccs1 + CO: ΔH 13.1 kJ/mol
  broken: C-C in O=C(CO)Cc1cccs1 345.7, S-H in S 380.5
  formed: C-S in O=C(S)Cc1cccs1 311.5, C-H in CO 401.6

COC(=O)c1ccc(Cl)cc1N(C)C + [H][H] -> CN(C)c1cc(Cl)ccc1C(=O)O + C: ΔH -108.9 kJ/mol
  broken: O-C in COC(=O)c1ccc(Cl)cc1N(C)C 333.2, H-H in [H][H] 435.4
  formed: O-H in CN(C)c1cc(Cl)ccc1C(=O)O 439.5, C-H in C 438.0